Isomers of C4H7NO (calculated, gas phase, 298.15 K, from a machine-learned potential, ±0.007 eV)

| isomer | relative enthalpy (eV) |
| --- | --- |
| C=C/C(C)=N/O | 0.000 |
| C=C/C(C)=N\O | 0.025 |